# Computed reaction thermochemistry (gas phase, 298.15 K, ±0.7 kcal/mol)

| reaction | reaction enthalpy (kcal/mol) | ΔG (kcal/mol) |
| --- | --- | --- |
| CC(=Cc1ccc(F)cc1)S(C)(=O)=O + Br (hydrogen bromide) -> CC(Br)(Cc1ccc(F)cc1)S(C)(=O)=O | -14.2 | -2.2 |
| CC(=Cc1ccc(F)cc1)S(C)(=O)=O + Br (hydrogen bromide) -> CC(C(Br)c1ccc(F)cc1)S(C)(=O)=O | -14.5 | -2.8 |
| COc1cccc(C(N)=O)c1 + ClCl (chlorine) -> COc1cc(C(N)=O)ccc1Cl + Cl (hydrogen chloride) | -27.6 | -27.1 |
| COc1cccc(C(N)=O)c1 + ClCl (chlorine) -> COc1cc(Cl)cc(C(N)=O)c1 + Cl (hydrogen chloride) | -29.0 | -28.5 |
| CC(C)CNc1cccc(N)c1 + C (methane) -> CC (ethane) + CCCNc1cccc(N)c1 | 4.6 | 3.1 |
| CC(C)CNc1cccc(N)c1 + O[N+](=O)[O-] (nitric acid) -> CC(C)CNc1cc(N)ccc1[N+](=O)[O-] + O (water) | -35.6 | -33.8 |
| C=C(C)c1ccc(CC#N)[nH]1 + ClCl (chlorine) -> C=C(CCl)c1ccc(CC#N)[nH]1 + Cl (hydrogen chloride) | -27.7 | -26.8 |
| C=C(C)c1ccc(CC#N)[nH]1 + O[N+](=O)[O-] (nitric acid) -> C=C(C)c1[nH]c(CC#N)cc1[N+](=O)[O-] + O (water) | -28.3 | -26.8 |
| CC(=O)C1CCN(F)CC1 + [H][H] (hydrogen) -> CC(O)C1CCN(F)CC1 | -14.3 | -5.5 |
| CC(=O)C1CCN(F)CC1 + CO (methanol) -> COC(C)(O)C1CCN(F)CC1 | -10.1 | 3.5 |
| O=CC(O)C(O)c1ccc(F)cc1 + O (water) -> OC(O)C(O)C(O)c1ccc(F)cc1 | -9.1 | 2.9 |
| O=CC(O)C(O)c1ccc(F)cc1 + O[N+](=O)[O-] (nitric acid) -> O=CC(O)C(O)c1ccc(F)c([N+](=O)[O-])c1 + O (water) | -22.4 | -20.9 |